# Calculated geometry and vibrations of C=CCOC/C=C\B(O)O, C6H11BO3 (isolated molecules, Å, at the energy minimum)

21
C=CCOC/C=C\B(O)O C6H11BO3
B -1.8787 1.0240 -0.9980
O 0.5407 -0.9059 -0.0384
C 1.3376 -0.3570 0.9937
O -0.7961 0.7099 -1.7509
C 2.5635 0.2730 0.4232
H 2.2644 -0.1824 -1.6124
H 0.7643 0.3876 1.5562
H 3.7931 0.7720 -1.2003
H -1.9869 -0.8468 2.0541
C -2.1592 0.4944 0.4538
H -2.8976 1.0484 1.0246
O -2.8244 1.8600 -1.5185
H -2.5856 2.1388 -2.4051
C -0.6372 -1.5389 0.4549
H -0.1523 0.1762 -1.2585
H -1.0624 -2.0535 -0.4060
C 2.8885 0.2866 -0.8665
H -0.3497 -2.2935 1.1912
H 1.6162 -1.1531 1.6951
C -1.6468 -0.5896 1.0565
H 3.2086 0.7499 1.1513

Vibrational wavenumbers, cm⁻¹: 31, 41, 84, 118, 177, 202, 212, 240, 310, 356, 408, 469, 563, 569, 590, 642, 705, 753, 815, 857, 918, 930, 947, 979, 1012, 1025, 1040, 1048, 1059, 1104, 1155, 1163, 1231, 1272, 1310, 1321, 1338, 1400, 1428, 1441, 1454, 1460, 1503, 1512, 1668, 1702, 2988, 3026, 3032, 3097, 3133, 3154, 3159, 3170, 3255, 3608, 3857
Zero-point energy: 108.7 kcal/mol
Entropy at 298.15 K (vibrations below 60 cm^-1 counted as 60): 432.1 J/(mol K)
Rotational constants (GHz): 1.957, 0.832, 0.657